Calculated tautomers (isolated molecules, 298.15 K, ±0.4 to 0.9 kcal/mol)

tautomer A: tautomer B; ΔH (A to B) (kcal/mol); ΔG (A to B) (kcal/mol)
O=C(NNc1cccnc1N=CCO)Oc1nn[nH]n1: O=CCNc1ncccc1NNC(=O)Oc1nn[nH]n1; -6.1; -4.5
O=C(NNc1ccc[nH]c1=NC=CO)Oc1nn[nH]n1: O=CCNc1ncccc1NNC(=O)Oc1nn[nH]n1; -12.7; -11.4
O=CCNc1ncccc1NNC(=O)Oc1nnn[nH]1: O=CCNc1ncccc1NNC(=O)Oc1nn[nH]n1; -1.3; -0.2
O=C(NNc1ccc[nH]c1=NC=CO)Oc1nnn[nH]1: O=CCNc1ncccc1NNC(=O)Oc1nn[nH]n1; -11.9; -10.9
C=C(O)NCN(C)C(=O)CCc1ccccc1: CC(=O)NCN(C)C(=O)CCc1ccccc1; -26.7; -27.8
CC(=O)NCN(C)C(O)=CCc1ccccc1: CC(=O)NCN(C)C(=O)CCc1ccccc1; -23.2; -23.5
CC(O)=NCN(C)C(=O)CCc1ccccc1: CC(=O)NCN(C)C(=O)CCc1ccccc1; -11.7; -11.7
CC(O)=NCN(C)C(O)=CCc1ccccc1: CC(=O)NCN(C)C(=O)CCc1ccccc1; -39.8; -39.7
C[Si](CF)(C[N+](=O)[O-])c1nc(C(F)(F)F)n[nH]1: C[Si](CF)(C[N+](=O)[O-])c1n[nH]c(C(F)(F)F)n1; 4.6; 4.3
C[Si](C=[N+]([O-])O)(CF)c1n[nH]c(C(F)(F)F)n1: C[Si](CF)(C[N+](=O)[O-])c1n[nH]c(C(F)(F)F)n1; -9.6; -9.7
C[Si](C=[N+]([O-])O)(CF)c1nc(C(F)(F)F)n[nH]1: C[Si](CF)(C[N+](=O)[O-])c1n[nH]c(C(F)(F)F)n1; -3.6; -4.2
C[Si](C=[N+]([O-])O)(CF)c1nnc(C(F)(F)F)[nH]1: C[Si](CF)(C[N+](=O)[O-])c1n[nH]c(C(F)(F)F)n1; -9.1; -9.6
[O-][N+](O)=C1COC(S)C1: O=[N+]([O-])C1COC(S)C1; -11.6; -11.3
O=CC(O)C(O)CO: O=C(CO)C(O)CO; -2.2; -2.9
OCC(O)=C(O)CO: O=C(CO)C(O)CO; -10.6; -10.2
OC=C(O)C(O)CO: O=C(CO)C(O)CO; -9.2; -9.7
O=Cc1cc2c(o1)=CC(=S)CC=2: O=Cc1cc2ccc(S)cc2o1; -28.9; -28.8
OC=c1cc2c(o1)=CC(=S)C=C2: O=Cc1cc2ccc(S)cc2o1; -20.7; -21.5
O=CC1C=C2C=CC(=S)C=C2O1: O=Cc1cc2ccc(S)cc2o1; -24.6; -24.7
O=Cc1cc2c(o1)CC(=S)C=C2: O=Cc1cc2ccc(S)cc2o1; -20.6; -20.8
C=C(O)C(C=O)=CC: C=CC(C=O)C(C)=O; -1.9; -3.5
C=CC(C=O)C(=C)O: C=CC(C=O)C(C)=O; -10.5; -11.4
C=CC(=CO)C(=C)O: C=CC(C=O)C(C)=O; -10.3; -12.0
C=CC(=CO)C(C)=O: C=CC(C=O)C(C)=O; 7.1; 5.4
N=C(O)c1ccc(-c2ccc([N+](=O)[O-])cc2)cc1: NC(=O)c1ccc(-c2ccc([N+](=O)[O-])cc2)cc1; -11.3; -11.6